**Calculated conformers (isolated molecules, atoms numbered as in the SMILES, hydrogens last, from a machine-learned potential, ±0.004 eV)**

C=CO[C@H](Cl)/C=C\CO:

conformer: shape, ΔE (eV)
1: C1-C2-O3-C4 6°; C2-O3-C4-Cl5 -77°; O3-C4-C6-C7 -155°; C6-C7-C8-O9 -6°; C7-C8-O9-H18 -64°, 0.000
2: C1-C2-O3-C4 171°; C2-O3-C4-Cl5 -73°; O3-C4-C6-C7 -156°; C6-C7-C8-O9 -5°; C7-C8-O9-H18 -64°, 0.027
3: C1-C2-O3-C4 168°; C2-O3-C4-Cl5 -71°; O3-C4-C6-C7 -164°; C6-C7-C8-O9 -99°; C7-C8-O9-H18 63°, 0.057
4: C1-C2-O3-C4 7°; C2-O3-C4-Cl5 -77°; O3-C4-C6-C7 -58°; C6-C7-C8-O9 94°; C7-C8-O9-H18 -58°, 0.065
5: C1-C2-O3-C4 6°; C2-O3-C4-Cl5 -76°; O3-C4-C6-C7 41°; C6-C7-C8-O9 -93°; C7-C8-O9-H18 64°, 0.073

18
C=CO[C@H](Cl)/C=C\CO conformer 1, 0.000 eV
C -2.4168 -0.2899 -1.8751
C -2.1899 -1.3179 -1.0630
O -1.0820 -1.5497 -0.2947
C -0.1186 -0.5579 -0.2426
Cl 0.8885 -0.5724 -1.7774
C 0.7635 -0.8543 0.9210
C 1.5026 0.0172 1.6083
C 1.6927 1.4870 1.3832
O 1.0966 2.0136 0.2167
H -3.3601 -0.2571 -2.3954
H -1.7061 0.5000 -2.0563
H -2.8999 -2.1183 -0.9231
H -0.5570 0.4332 -0.2212
H 0.7724 -1.8985 1.2039
H 2.0752 -0.3743 2.4422
H 2.7672 1.6972 1.4017
H 1.2558 2.0349 2.2192
H 1.5159 1.6072 -0.5474

18
C=CO[C@H](Cl)/C=C\CO conformer 2, 0.027 eV
C -3.5239 -1.4092 -0.3888
C -2.3599 -1.0147 0.1095
O -1.4407 -0.3638 -0.6726
C -0.3564 0.1597 0.0055
Cl -0.8821 1.6386 0.9692
C 0.6614 0.5605 -1.0045
C 1.9760 0.6807 -0.8165
C 2.7751 0.5066 0.4395
O 2.0285 0.2820 1.6167
H -3.7932 -1.2057 -1.4135
H -4.2128 -1.9444 0.2430
H -2.0582 -1.1870 1.1348
H 0.0186 -0.5149 0.7673
H 0.2427 0.7620 -1.9815
H 2.5709 0.9650 -1.6777
H 3.4276 1.3791 0.5509
H 3.4308 -0.3579 0.3282
H 1.4954 1.0633 1.7907

18
C=CO[C@H](Cl)/C=C\CO conformer 3, 0.057 eV
C -3.0492 -1.6424 1.6915
C -1.9050 -1.0046 1.4888
O -1.3257 -0.9746 0.2448
C -0.2863 -0.0797 0.0969
Cl -0.9249 1.6425 0.1119
C 0.3884 -0.3515 -1.2027
C 1.5942 0.1108 -1.5363
C 2.4224 1.0326 -0.6915
O 2.2975 2.3759 -1.1362
H -3.4637 -1.6812 2.6849
H -3.5702 -2.1258 0.8797
H -1.3554 -0.4935 2.2692
H 0.3830 -0.1009 0.9546
H -0.1941 -0.9491 -1.8906
H 1.9804 -0.1194 -2.5208
H 2.1554 0.9506 0.3648
H 3.4773 0.7862 -0.7871
H 1.3756 2.6241 -1.0219

18
C=CO[C@H](Cl)/C=C\CO conformer 4, 0.065 eV
C 0.8074 -2.1614 1.6055
C 1.3050 -1.0035 1.1815
O 1.0054 -0.3344 0.0233
C -0.0348 -0.8416 -0.7599
Cl 0.5031 -2.2810 -1.6941
C -0.4949 0.2287 -1.7079
C -0.9424 1.4120 -1.2839
C -1.0093 1.8238 0.1584
O 0.1570 2.5374 0.5422
H 1.1422 -2.5326 2.5606
H 0.1145 -2.7624 1.0394
H 2.0349 -0.4427 1.7450
H -0.8357 -1.2040 -0.1161
H -0.4292 0.0018 -2.7618
H -1.2185 2.1536 -2.0225
H -1.8423 2.5040 0.3189
H -1.1591 0.9538 0.8036
H 0.8967 1.9484 0.3678

C=CO[C@H](Cl)/C=C/O:

1: C1-C2-O3-C4 6°; C2-O3-C4-Cl5 -76°; O3-C4-C6-C7 -126°; C6-C7-O8-H15 1°, 0.000
2: C1-C2-O3-C4 7°; C2-O3-C4-Cl5 -76°; O3-C4-C6-C7 -3°; C6-C7-O8-H15 -1°, 0.022
3: C1-C2-O3-C4 175°; C2-O3-C4-Cl5 -69°; O3-C4-C6-C7 -127°; C6-C7-O8-H15 0°, 0.031
4: C1-C2-O3-C4 5°; C2-O3-C4-Cl5 -76°; O3-C4-C6-C7 -127°; C6-C7-O8-H15 179°, 0.055
5: C1-C2-O3-C4 6°; C2-O3-C4-Cl5 -76°; O3-C4-C6-C7 0°; C6-C7-O8-H15 -180°, 0.058

15
C=CO[C@H](Cl)/C=C/O conformer 1, 0.000 eV
C -0.7228 0.6827 -2.6045
C 0.4980 0.4181 -2.1473
O 0.9014 0.3074 -0.8465
C -0.0761 0.3647 0.1402
Cl -0.6171 2.0854 0.3770
C 0.4839 -0.1541 1.4054
C -0.1229 -1.1416 2.0616
O 0.2802 -1.6964 3.2279
H -0.8665 0.7099 -3.6724
H -1.5672 0.8992 -1.9706
H 1.3394 0.2494 -2.8015
H -0.9717 -0.1743 -0.1661
H 1.3939 0.3066 1.7680
H -1.0332 -1.5998 1.7014
H 1.0806 -1.2570 3.5274

15
C=CO[C@H](Cl)/C=C/O conformer 2, 0.022 eV
C -2.0686 -1.7451 -0.7018
C -0.8503 -1.4739 -1.1601
O -0.0153 -0.4604 -0.7782
C -0.4001 0.3223 0.2950
Cl -1.6990 1.5052 -0.1966
C 0.7615 1.0856 0.8166
C 1.9921 0.9538 0.3236
O 3.0892 1.6238 0.7526
H -2.5810 -2.6006 -1.1109
H -2.5823 -1.1456 0.0320
H -0.3744 -2.0622 -1.9293
H -0.8814 -0.2837 1.0616
H 0.5489 1.7748 1.6233
H 2.2230 0.2783 -0.4841
H 2.8377 2.2276 1.4565

15
C=CO[C@H](Cl)/C=C/O conformer 3, 0.031 eV
C -1.3851 2.4278 1.6423
C -0.6389 1.3424 1.4848
O -0.3373 0.8669 0.2354
C 0.5412 -0.2074 0.2039
Cl 2.2027 0.3481 0.7158
C 0.5936 -0.7569 -1.1656
C 0.3769 -2.0524 -1.3873
O 0.4032 -2.6765 -2.5869
H -1.6237 2.7639 2.6374
H -1.7563 2.9801 0.7930
H -0.2349 0.7717 2.3111
H 0.2738 -0.9637 0.9416
H 0.8184 -0.0627 -1.9651
H 0.1558 -2.7453 -0.5877
H 0.6107 -2.0360 -3.2726

15
C=CO[C@H](Cl)/C=C/O conformer 4, 0.055 eV
C 1.4124 1.5314 1.8550
C 1.4704 0.2077 1.7335
O 0.6308 -0.6095 1.0322
C -0.3567 -0.0126 0.2577
Cl -1.7022 0.5896 1.3252
C -0.8919 -1.0079 -0.6933
C -0.9430 -0.7358 -1.9939
O -1.4439 -1.6255 -2.8900
H 0.6299 2.1396 1.4318
H 2.1784 2.0173 2.4374
H 2.2389 -0.3846 2.2061
H 0.0245 0.8770 -0.2425
H -1.2492 -1.9476 -0.2976
H -0.5927 0.2089 -2.3928
H -1.4056 -1.2481 -3.7687

C=CO[C@H](Cl)/C=C\O:

1: C1-C2-O3-C4 7°; C2-O3-C4-Cl5 -76°; O3-C4-C6-C7 11°; C6-C7-O8-H15 -2°, 0.000
2: C1-C2-O3-C4 175°; C2-O3-C4-Cl5 63°; O3-C4-C6-C7 -36°; C6-C7-O8-H15 6°, 0.084
3: C1-C2-O3-C4 -10°; C2-O3-C4-Cl5 -155°; O3-C4-C6-C7 25°; C6-C7-O8-H15 -2°, 0.108
4: C1-C2-O3-C4 6°; C2-O3-C4-Cl5 -76°; O3-C4-C6-C7 121°; C6-C7-O8-H15 0°, 0.119
5: C1-C2-O3-C4 174°; C2-O3-C4-Cl5 72°; O3-C4-C6-C7 124°; C6-C7-O8-H15 2°, 0.134

15
C=CO[C@H](Cl)/C=C\O conformer 1, 0.000 eV
C -0.4727 1.3622 -2.1969
C 0.2565 1.4768 -1.0928
O 0.2567 0.6421 -0.0037
C -0.4740 -0.5424 -0.0843
Cl -2.2555 -0.2014 0.0963
C -0.0465 -1.4947 0.9680
C 0.7422 -1.2370 2.0179
O 1.3295 -0.0740 2.3561
H -1.2110 0.5927 -2.3509
H -0.3332 2.0999 -2.9703
H 0.9606 2.2787 -0.9349
H -0.3888 -0.9652 -1.0835
H -0.4472 -2.4923 0.8783
H 0.9774 -2.0230 2.7203
H 1.1060 0.5775 1.6805

15
C=CO[C@H](Cl)/C=C\O conformer 2, 0.084 eV
C 0.4822 -2.1753 1.1804
C 0.3083 -0.8679 1.0440
O 1.0842 -0.1532 0.1562
C 0.7554 1.2042 0.0046
Cl 0.9807 2.0993 1.5528
C -0.6284 1.4307 -0.5153
C -1.2176 0.6293 -1.4110
O -0.7241 -0.5037 -1.9491
H -0.1292 -2.7173 1.8825
H 1.2282 -2.7078 0.6102
H -0.4186 -0.2913 1.5974
H 1.5240 1.5987 -0.6533
H -1.1521 2.3170 -0.1962
H -2.2027 0.8563 -1.7909
H 0.1097 -0.7189 -1.5121

15
C=CO[C@H](Cl)/C=C\O conformer 3, 0.108 eV
C -1.9134 -0.4558 -0.7182
C -0.9683 0.1789 -1.4061
O 0.1075 0.8665 -0.9082
C 0.1126 1.0855 0.4902
Cl 1.1140 2.5529 0.7367
C 0.6469 -0.0613 1.2695
C 1.4984 -0.9799 0.7978
O 2.0193 -1.0522 -0.4411
H -2.7051 -0.9358 -1.2701
H -1.9189 -0.5348 0.3567
H -0.9533 0.2123 -2.4848
H -0.8891 1.3652 0.8106
H 0.3487 -0.1285 2.3046
H 1.8478 -1.7841 1.4285
H 1.6528 -0.3290 -0.9662

15
C=CO[C@H](Cl)/C=C\O conformer 4, 0.119 eV
C 0.6633 0.4946 2.6377
C -0.1868 -0.4136 2.1668
O -0.5120 -0.6672 0.8618
C 0.1987 0.0049 -0.1235
Cl -0.3682 1.7347 -0.2293
C 0.0559 -0.7486 -1.3988
C -0.4317 -0.4042 -2.5968
O -0.9657 0.7537 -3.0232
H 0.8091 0.5414 3.7047
H 1.1971 1.1998 2.0217
H -0.7390 -1.0803 2.8107
H 1.2438 0.1009 0.1710
H 0.4215 -1.7634 -1.3192
H -0.4165 -1.1387 -3.3893
H -0.9694 1.3859 -2.2942

C=CO[C@H](Cl)/C=C/OC(F)(F)F:

1: C1-C2-O3-C4 6°; C2-O3-C4-Cl5 -77°; O3-C4-C6-C7 -126°; C6-C7-O8-C9 179°; C7-O8-C9-F10 -61°, 0.000
2: C1-C2-O3-C4 -169°; C2-O3-C4-Cl5 -71°; O3-C4-C6-C7 0°; C6-C7-O8-C9 -176°; C7-O8-C9-F10 59°, 0.018
3: C1-C2-O3-C4 -177°; C2-O3-C4-Cl5 -70°; O3-C4-C6-C7 -128°; C6-C7-O8-C9 -174°; C7-O8-C9-F10 -59°, 0.037
4: C1-C2-O3-C4 6°; C2-O3-C4-Cl5 -77°; O3-C4-C6-C7 -2°; C6-C7-O8-C9 2°; C7-O8-C9-F10 60°, 0.040
5: C1-C2-O3-C4 168°; C2-O3-C4-Cl5 69°; O3-C4-C6-C7 131°; C6-C7-O8-C9 173°; C7-O8-C9-F10 179°, 0.068

18
C=CO[C@H](Cl)/C=C/OC(F)(F)F conformer 1, 0.000 eV
C -1.3116 -1.8899 -2.7372
C -1.4978 -0.5784 -2.6218
O -1.3969 0.1863 -1.4917
C -0.9329 -0.4282 -0.3383
Cl -2.2322 -1.4471 0.4086
C -0.5362 0.6255 0.6243
C 0.6748 0.6211 1.1602
O 1.0308 1.6076 2.0566
C 2.2806 1.5146 2.5588
F 2.4670 0.3762 3.2268
F 3.2086 1.5606 1.6025
F 2.4630 2.5254 3.3790
H -1.0958 -2.5424 -1.9068
H -1.4115 -2.3284 -3.7170
H -1.7580 0.0499 -3.4593
H -0.1190 -1.1172 -0.5608
H -1.2624 1.3866 0.8694
H 1.4295 -0.1223 0.9466

18
C=CO[C@H](Cl)/C=C/OC(F)(F)F conformer 2, 0.018 eV
C 1.7541 2.9262 -0.7209
C 0.5641 2.6126 -0.2271
O 0.2349 1.3070 0.0452
C -1.1004 1.0841 0.3234
Cl -1.5513 1.7801 1.9452
C -1.3888 -0.3714 0.3387
C -0.4482 -1.2765 0.1108
O -0.7887 -2.6147 0.1366
C 0.2378 -3.4779 -0.0133
F 1.1617 -3.3269 0.9345
F -0.2485 -4.6986 0.0556
F 0.8534 -3.3259 -1.1863
H 2.4932 2.1695 -0.9342
H 1.9903 3.9609 -0.9054
H -0.1977 3.3417 0.0149
H -1.7452 1.6212 -0.3718
H -2.4031 -0.6705 0.5564
H 0.5825 -1.0410 -0.1021

18
C=CO[C@H](Cl)/C=C/OC(F)(F)F conformer 3, 0.037 eV
C -2.0169 3.3093 -1.2453
C -1.8460 1.9949 -1.2049
O -1.2181 1.3939 -0.1423
C -1.0399 0.0255 -0.2626
Cl -2.6396 -0.8306 -0.1377
C -0.1526 -0.4413 0.8262
C 0.9140 -1.1765 0.5505
O 1.7104 -1.6394 1.5769
C 2.8400 -2.2748 1.1982
F 2.5848 -3.3364 0.4333
F 3.6502 -1.4790 0.5010
F 3.4633 -2.6724 2.2848
H -1.6772 3.9475 -0.4445
H -2.5130 3.7462 -2.0957
H -2.1889 1.3241 -1.9818
H -0.6635 -0.2449 -1.2488
H -0.4132 -0.1762 1.8404
H 1.2064 -1.4699 -0.4476

18
C=CO[C@H](Cl)/C=C/OC(F)(F)F conformer 4, 0.040 eV
C -3.4778 -0.8094 -0.1827
C -2.3680 -1.4562 -0.5243
O -1.0932 -0.9599 -0.5860
C -0.8824 0.3274 -0.1299
Cl -1.4632 1.5538 -1.3357
C 0.5682 0.5641 0.1078
C 1.4608 -0.4012 -0.0737
O 2.8259 -0.3272 0.1132
C 3.3814 0.8173 0.5669
F 2.9082 1.1724 1.7606
F 4.6776 0.6083 0.6766
F 3.1864 1.8413 -0.2605
H -3.5133 0.2407 0.0576
H -4.4003 -1.3667 -0.1719
H -2.3624 -2.4978 -0.8053
H -1.4762 0.5250 0.7620
H 0.8316 1.5588 0.4288
H 1.1967 -1.3906 -0.4035

C=CO[C@H](Cl)/C=C\Oc1ccccc1:

1: C1-C2-O3-C4 6°; C2-O3-C4-Cl5 -77°; O3-C4-C6-C7 -136°; C6-C7-O8-C9 154°; C7-O8-C9-C10 151°, 0.000
2: C1-C2-O3-C4 6°; C2-O3-C4-Cl5 -77°; O3-C4-C6-C7 -135°; C6-C7-O8-C9 -154°; C7-O8-C9-C10 32°, 0.005
3: C1-C2-O3-C4 6°; C2-O3-C4-Cl5 -77°; O3-C4-C6-C7 -127°; C6-C7-O8-C9 -151°; C7-O8-C9-C10 33°, 0.006
4: C1-C2-O3-C4 177°; C2-O3-C4-Cl5 -72°; O3-C4-C6-C7 -130°; C6-C7-O8-C9 -155°; C7-O8-C9-C10 33°, 0.035

C=CO[C@H](Cl)/C=C/[S@](C)=O:

1: C1-C2-O3-C4 6°; C2-O3-C4-Cl5 -76°; O3-C4-C6-C7 1°; C6-C7-S8-C9 120°, 0.000
2: C1-C2-O3-C4 172°; C2-O3-C4-Cl5 -71°; O3-C4-C6-C7 1°; C6-C7-S8-C9 120°, 0.027
3: C1-C2-O3-C4 7°; C2-O3-C4-Cl5 -77°; O3-C4-C6-C7 131°; C6-C7-S8-C9 117°, 0.035
4: C1-C2-O3-C4 170°; C2-O3-C4-Cl5 60°; O3-C4-C6-C7 -8°; C6-C7-S8-C9 119°, 0.075
5: C1-C2-O3-C4 7°; C2-O3-C4-Cl5 -77°; O3-C4-C6-C7 -1°; C6-C7-S8-C9 -118°, 0.078

19
C=CO[C@H](Cl)/C=C/[S@](C)=O conformer 1, 0.000 eV
C -2.1162 -2.6965 1.4813
C -1.4144 -1.6464 1.8962
O -0.4255 -0.9805 1.2235
C -0.1844 -1.3443 -0.0881
Cl 0.7316 -2.9057 -0.1816
C 0.6287 -0.3017 -0.7718
C 1.0642 0.8002 -0.1719
S 2.0886 1.9189 -1.0906
C 0.9793 3.3291 -0.9574
O 2.0634 1.4817 -2.5034
H -1.9528 -3.1939 0.5390
H -2.8743 -3.0874 2.1404
H -1.5628 -1.1907 2.8628
H -1.1172 -1.5395 -0.6168
H 0.8702 -0.4738 -1.8138
H 0.8901 1.0282 0.8709
H 0.8314 3.5753 0.0927
H 1.4610 4.1564 -1.4719
H 0.0391 3.0707 -1.4394

19
C=CO[C@H](Cl)/C=C/[S@](C)=O conformer 2, 0.027 eV
C -0.7616 -3.6983 -0.3791
C -1.0577 -2.6583 0.3880
O -0.7727 -1.3782 -0.0154
C -1.2813 -0.3806 0.7939
Cl -3.0861 -0.2704 0.6278
C -0.6974 0.9376 0.4308
C 0.1788 1.1037 -0.5534
S 0.7420 2.7464 -0.9168
C 2.4799 2.4109 -0.5934
O 0.2606 3.6272 0.1692
H -0.3142 -3.5692 -1.3524
H -0.9740 -4.6925 -0.0230
H -1.5227 -2.7454 1.3616
H -1.1291 -0.6101 1.8489
H -1.0193 1.7944 1.0100
H 0.5258 0.3053 -1.1949
H 3.0164 3.3392 -0.7712
H 2.5819 2.1005 0.4440
H 2.8307 1.6378 -1.2748

19
C=CO[C@H](Cl)/C=C/[S@](C)=O conformer 3, 0.035 eV
C -2.2240 1.4450 2.8697
C -0.9609 1.0305 2.8374
O -0.2710 0.5230 1.7695
C -0.8956 0.5439 0.5300
Cl -2.1298 -0.7606 0.3983
C 0.1740 0.4193 -0.5057
C 0.1789 -0.4181 -1.5343
S 1.5192 -0.3205 -2.6961
C 2.1473 -1.9744 -2.3698
O 2.5094 0.6337 -2.1512
H -2.6013 1.8383 3.7997
H -2.8974 1.3891 2.0300
H -0.3157 1.0557 3.7017
H -1.4556 1.4716 0.4026
H 1.0080 1.1033 -0.3862
H -0.6075 -1.1290 -1.7498
H 3.0147 -2.1117 -3.0103
H 2.4279 -2.0326 -1.3207
H 1.3795 -2.7064 -2.6146

19
C=CO[C@H](Cl)/C=C/[S@](C)=O conformer 4, 0.075 eV
C 2.3773 -2.1034 0.8438
C 1.5810 -1.7697 -0.1640
O 0.2443 -2.0830 -0.1296
C -0.5625 -1.5123 -1.1035
Cl -0.0323 -1.9814 -2.7716
C -0.6768 -0.0235 -1.0457
C -0.1893 0.7150 -0.0541
S -0.4011 2.4773 -0.1262
C -1.3601 2.5933 1.3920
O -1.3240 2.7629 -1.2456
H 1.9970 -2.6118 1.7166
H 3.4286 -1.8769 0.7800
H 1.9228 -1.2722 -1.0607
H -1.5363 -1.9782 -0.9892
H -1.2258 0.4621 -1.8444
H 0.3850 0.3245 0.7758
H -1.5930 3.6448 1.5372
H -0.7648 2.2212 2.2242
H -2.2699 2.0111 1.2651